# Tautomeric equilibria (computed, isolated molecules, 298.15 K, machine-learned potential, ±0.4 kcal/mol)

tautomer A,tautomer B,ΔH (A to B) (kcal/mol),ΔG (A to B) (kcal/mol)
CCCN=C(O)C(N)O,CCCNC(=O)C(N)O,-13.2,-13.6
CCCNC(O)C(N)=O,CCCNC(=O)C(N)O,-2.2,-2.1
CCCNC(O)=C(N)O,CCCNC(=O)C(N)O,-30.4,-29.9
CCCNC(O)C(=N)O,CCCNC(=O)C(N)O,-14.8,-15.1